Calculated isomers (isolated molecules, 298.15 K)

C7H11BS (±1.7 kJ/mol):

| isomer | relative enthalpy (kJ/mol) |
| --- | --- |
| CCCBc1cccs1 | 26.7 |
| CB(C)Cc1cccs1 | 0.0 |

C13H13F4NO2S2 (±1.3 kJ/mol):

| isomer | relative enthalpy (kJ/mol) |
| --- | --- |
| FC#C[C@H]1CC[C@](S)(OCc2nccs2)OC[C@@H]1C(F)(F)F | 4.5 |
| FC#C[C@H]1CC[C@](S)(OCc2nccs2)OC[C@H]1C(F)(F)F | 3.7 |
| FC#C[C@H]1CC[C@@](S)(OCc2nccs2)OC[C@@H]1C(F)(F)F | 2.1 |
| FC#C[C@H]1CC[C@@](S)(OCc2nccs2)OC[C@H]1C(F)(F)F | 0.0 |

C6H11NO2 (±1.7 kJ/mol):

| isomer | relative enthalpy (kJ/mol) |
| --- | --- |
| C=CC(C)(C)C[N+](=O)[O-] | 340.0 |
| C=CCC[C@H](C)ON=O | 339.5 |
| C=CCC(C)(C)[N+](=O)[O-] | 324.0 |
| C[C@H](C=O)CCC(N)=O | 0.0 |

C14H20 (±1 kJ/mol):

| isomer | relative enthalpy (kJ/mol) |
| --- | --- |
| C1=C[C@@H](C2CCC2)C=C[C@@H]1C1CCC1 | 0.1 |
| C1=C[C@@H](C2CCC2)C=C[C@H]1C1CCC1 | 0.0 |

C8H14O (±0.8 kJ/mol):

| isomer | relative enthalpy (kJ/mol) |
| --- | --- |
| COCC/C=C\C1CC1 | 0.5 |
| COCC/C=C/C1CC1 | 0.0 |

C4H9N3O2 (±0.8 kJ/mol):

| isomer | relative enthalpy (kJ/mol) |
| --- | --- |
| C/N=C(/CN)C[N+](=O)[O-] | 5.8 |
| C/N=C(\CN)C[N+](=O)[O-] | 0.0 |

C6H8N2O2 (±0.8 kJ/mol):

| isomer | relative enthalpy (kJ/mol) |
| --- | --- |
| C=C[C@H]1C(=O)NC(=O)[C@H]1N | 5.1 |
| C=C[C@H]1C(=O)NC(=O)[C@@H]1N | 0.0 |

C15H29N3S (±1.2 kJ/mol):

| isomer | relative enthalpy (kJ/mol) |
| --- | --- |
| CCN[C@H]1CS[C@H]2[C@@H](CC)[C@H]3CCCN[C@@H]3N[C@@H]2C1 | 23.0 |
| CCN[C@H]1CS[C@H]2[C@H](CC)[C@@H]3CCCN[C@@H]3N[C@H]2C1 | 9.5 |
| CCN[C@H]1CS[C@@H]2[C@H](CC)[C@H]3CCCN[C@H]3N[C@H]2C1 | 8.3 |
| CCN[C@H]1CS[C@H]2[C@H](CC)[C@H]3CCCN[C@H]3N[C@@H]2C1 | 0.0 |